# Computed enthalpies of homolysis (gas phase, 298.15 K, ±0.5 kcal/mol)

## CN(C)CC(N)CBr

bond: radicals formed | enthalpy of homolysis (kcal/mol)
N-H: CN(C)CC([NH])CBr + hydrogen atom ([H]) | 101.3
C-H: CN(C)CC(N)[CH]Br + hydrogen atom ([H]) | 99.4
C-H: CN(C)[CH]C(N)CBr + hydrogen atom ([H]) | 93.5
C-H: [CH2]N(C)CC(N)CBr + hydrogen atom ([H]) | 93.0
C-N: CN(C)C[CH]CBr + amino radical ([NH2]) | 84.0
C-C: CN(C)C[CH]N + [CH2]Br | 82.6
C-H: CN(C)C[C](N)CBr + hydrogen atom ([H]) | 82.4
C-N: C[N]C + [CH2]C(N)CBr | 80.9
C-N: methyl radical ([CH3]) + C[N]CC(N)CBr | 77.6
C-Br: [CH2]C(N)CN(C)C + bromine atom ([Br]) | 72.2
C-C: [CH2]N(C)C + N[CH]CBr | 70.0

## CN(C)CC(N)CC=O

N-H: CN(C)CC([NH])CC=O + hydrogen atom ([H]) | 102.1
C-H: [CH2]N(C)CC(N)CC=O + hydrogen atom ([H]) | 94.4
C-H: CN(C)[CH]C(N)CC=O + hydrogen atom ([H]) | 93.4
C-H: CN(C)CC(N)[CH]C=O + hydrogen atom ([H]) | 92.2
C-H: CN(C)C[C](N)CC=O + hydrogen atom ([H]) | 89.9
C-H: CN(C)CC(N)C[C]=O + hydrogen atom ([H]) | 89.6
C-N: CN(C)C[CH]CC=O + amino radical ([NH2]) | 87.8
C-C: [CH2]C(N)CN(C)C + formyl radical ([CH]=O) | 85.4
C-N: C[N]C + [CH2]C(N)CC=O | 81.1
C-N: methyl radical ([CH3]) + C[N]CC(N)CC=O | 79.0
C-C: CN(C)C[CH]N + [CH2]C=O | 76.2
C-C: [CH2]N(C)C + N[CH]CC=O | 75.6

## CN(C)CC(N)CCN

N-H: CN(C)CC([NH])CCN + hydrogen atom ([H]) | 101.2
C-H: CN(C)CC(N)[CH]CN + hydrogen atom ([H]) | 100.6
N-H: CN(C)CC(N)CC[NH] + hydrogen atom ([H]) | 99.9
C-H: CN(C)[CH]C(N)CCN + hydrogen atom ([H]) | 93.9
C-H: [CH2]N(C)CC(N)CCN + hydrogen atom ([H]) | 93.1
C-H: CN(C)CC(N)C[CH]N + hydrogen atom ([H]) | 91.1
C-H: CN(C)C[C](N)CCN + hydrogen atom ([H]) | 88.5
C-N: CN(C)C[CH]CCN + amino radical ([NH2]) | 86.9
C-N: [CH2]CC(N)CN(C)C + amino radical ([NH2]) | 85.7
C-C: [CH2]C(N)CN(C)C + [CH2]N | 82.9
C-C: CN(C)C[CH]N + [CH2]CN | 82.0
C-N: C[N]C + [CH2]C(N)CCN | 80.8
C-N: methyl radical ([CH3]) + C[N]CC(N)CCN | 78.8
C-C: [CH2]N(C)C + N[CH]CCN | 76.0

## CN(C)CC(N)CCO

O-H: CN(C)CC(N)CC[O] + hydrogen atom ([H]) | 107.2
N-H: CN(C)CC([NH])CCO + hydrogen atom ([H]) | 100.4
C-H: CN(C)CC(N)[CH]CO + hydrogen atom ([H]) | 100.3
C-O: [CH2]CC(N)CN(C)C + hydroxyl radical ([OH]) | 96.6
C-H: CN(C)[CH]C(N)CCO + hydrogen atom ([H]) | 92.9
C-H: [CH2]N(C)CC(N)CCO + hydrogen atom ([H]) | 92.7
C-H: CN(C)CC(N)C[CH]O + hydrogen atom ([H]) | 92.1
C-C: [CH2]C(N)CN(C)C + [CH2]O | 89.5
C-H: CN(C)C[C](N)CCO + hydrogen atom ([H]) | 89.5
C-N: CN(C)C[CH]CCO + amino radical ([NH2]) | 85.0
C-C: CN(C)C[CH]N + [CH2]CO | 84.3
C-N: C[N]C + [CH2]C(N)CCO | 80.8
C-N: methyl radical ([CH3]) + C[N]CC(N)CCO | 77.7
C-C: [CH2]N(C)C + N[CH]CCO | 77.3

## CN(C)CC(N)CS

N-H: CN(C)CC([NH])CS + hydrogen atom ([H]) | 99.7
C-H: CN(C)CC(N)[CH]S + hydrogen atom ([H]) | 92.8
C-H: [CH2]N(C)CC(N)CS + hydrogen atom ([H]) | 92.8
C-H: CN(C)[CH]C(N)CS + hydrogen atom ([H]) | 92.1
C-H: CN(C)C[C](N)CS + hydrogen atom ([H]) | 88.8
S-H: CN(C)CC(N)C[S] + hydrogen atom ([H]) | 86.4
C-N: CN(C)C[CH]CS + amino radical ([NH2]) | 85.1
C-N: C[N]C + [CH2]C(N)CS | 79.7
C-N: methyl radical ([CH3]) + C[N]CC(N)CS | 77.0
C-C: CN(C)C[CH]N + [CH2]S | 75.4
C-S: [CH2]C(N)CN(C)C + sulfanyl radical ([SH]) | 75.1
C-C: [CH2]N(C)C + N[CH]CS | 73.3

## COCC(N)CC(C)C

C-H: [CH2]C(C)CC(N)COC + hydrogen atom ([H]) | 101.7
N-H: COCC([NH])CC(C)C + hydrogen atom ([H]) | 101.6
C-H: COCC(N)[CH]C(C)C + hydrogen atom ([H]) | 101.0
C-H: COCC(N)C[C](C)C + hydrogen atom ([H]) | 96.6
C-H: [CH2]OCC(N)CC(C)C + hydrogen atom ([H]) | 96.4
C-H: CO[CH]C(N)CC(C)C + hydrogen atom ([H]) | 96.1
C-H: COC[C](N)CC(C)C + hydrogen atom ([H]) | 91.2
C-C: C[CH]CC(N)COC + methyl radical ([CH3]) | 87.7
C-C: [CH2]C(N)COC + isopropyl radical (C[CH]C) | 87.7
C-N: COC[CH]CC(C)C + amino radical ([NH2]) | 87.5
C-O: methoxy radical (C[O]) + [CH2]C(N)CC(C)C | 87.3
C-O: methyl radical ([CH3]) + CC(C)CC(N)C[O] | 83.7
C-C: COC[CH]N + [CH2]C(C)C | 82.7
C-C: [CH2]OC + CC(C)C[CH]N | 80.6